**Bonds broken and formed, calculated (isolated molecules, 298.15 K, bond dissociation enthalpies in kcal/mol, machine-learned potential, ±0.6 kcal/mol)**

CC(=O)Oc1ccc(C)[nH]1 + N → CN + CC(=O)Oc1ccc[nH]1: ΔH 14.2 kcal/mol
  broken: C-C in CC(=O)Oc1ccc(C)[nH]1 111.3, N-H in N 107.2
  formed: C-N in CN 84.2, C-H in CC(=O)Oc1ccc[nH]1 120.1

CC(=O)Oc1ccc(S(C)(=O)=O)[nH]1 + N → CC(=O)ON + CS(=O)(=O)c1ccc[nH]1: ΔH 36.1 kcal/mol
  broken: O-C in CC(=O)Oc1ccc(S(C)(=O)=O)[nH]1 105.9, N-H in N 107.2
  formed: O-N in CC(=O)ON 57.0, C-H in CS(=O)(=O)c1ccc[nH]1 120.0